**Bond strengths, calculated (isolated molecules, 298.15 K, ±0.4 kcal/mol)**

**C=CCS(=O)(=O)NC**

bond: radicals formed; bond dissociation enthalpy (kcal/mol)
- C-S: [CH2]C=C + CN[S](=O)=O; 60.1
- N-S: C=CC[S](=O)=O + C[NH]; 74.9
- C-H: C=C[CH]S(=O)(=O)NC + [H]; 87.4
- C-N: C=CCS([NH])(=O)=O + [CH3]; 88.1
- C-H: [CH2]NS(=O)(=O)CC=C + [H]; 95.2
- N-H: C=CCS(=O)(=O)[N]C + [H]; 100.5
- C-C: [CH]=C + [CH2]S(=O)(=O)NC; 103.7
- C-H: C=[C]CS(=O)(=O)NC + [H]; 109.0
- C-H: [CH]=CCS(=O)(=O)NC + [H]; 111.3

**S=C=NCCl**

- C-N: [N]=C=S + [CH2]Cl; 69.3
- C-Cl: [CH2]N=C=S + [Cl]; 72.0
- C-H: S=C=N[CH]Cl + [H]; 88.2

**CCC(=O)NCS**

- C-S: [CH2]NC(=O)CC + [SH]; 69.2
- C-C: [CH3] + [CH2]C(=O)NCS; 86.3
- S-H: CCC(=O)NC[S] + [H]; 88.4
- C-C: [CH2]C + O=[C]NCS; 88.6
- C-N: CCC([NH])=O + [CH2]S; 90.0
- C-H: CCC(=O)N[CH]S + [H]; 92.1
- C-H: C[CH]C(=O)NCS + [H]; 93.2
- C-N: CC[C]=O + [NH]CS; 96.2
- C-H: [CH2]CC(=O)NCS + [H]; 101.5
- N-H: CCC(=O)[N]CS + [H]; 107.1